## Torsional energies, calculated (gas phase, the rest relaxed at each angle, atoms numbered as in the SMILES, hydrogens last, ±0.1 kcal/mol)

### FC(F)(F)C1C=CNC=C1

F1-C2-C5-C6 angle (degrees)	relative energy (kcal/mol)
0	4.8
30	2.2
60	0.0
90	2.1
120	4.7
150	2.1
180	0.0
210	2.1
240	4.7
270	2.1
300	0.0
330	2.2

### C#CCCBr

C2-C3-C4-Br5 angle (degrees)	relative energy (kcal/mol)
0	6.8
30	4.1
60	1.0
90	2.2
120	4.1
150	1.9
180	0.0
210	1.9
240	4.1
270	2.2
300	1.0
330	4.1

### C#CC/C=C/CCl

C4-C5-C6-Cl7 angle (degrees)	relative energy (kcal/mol)
0	0.9
30	1.7
60	2.6
90	0.9
120	0.0
150	1.3
180	2.9
210	1.3
240	0.0
270	0.9
300	2.6
330	1.7

### C=C/C=C/C(=O)Cl

C3-C4-C5-O6 angle (degrees)	relative energy (kcal/mol)
0	0.2
30	1.2
60	4.1
90	6.8
120	4.3
150	1.1
180	0.0
210	1.1
240	4.3
270	6.8
300	4.1
330	1.2